## Bonds broken and formed (computed, gas phase, 298.15 K, bond dissociation enthalpies in kcal/mol, ±0.5 kcal/mol)

COC(=O)COP(=O)(OC)OC + C → CCOC(=O)COP(=O)(OC)OC + [H][H]: ΔH 10.1 kcal/mol
  broken: C-H in COC(=O)COP(=O)(OC)OC 100.0, C-H in C 104.7
  formed: C-C in CCOC(=O)COP(=O)(OC)OC 90.5, H-H in [H][H] 104.1

COCOP(=O)(OC)OC + S → COP(=O)(OC)OCS + CO: ΔH 2.0 kcal/mol
  broken: C-O in COCOP(=O)(OC)OC 91.4, S-H in S 90.9
  formed: C-S in COP(=O)(OC)OCS 75.6, O-H in CO 104.7